**Isomers (computed, isolated molecules, 298.15 K)**

**C10H14O2 (±0.9 kJ/mol)**

isomer	enthalpy above the lowest of these (kJ/mol)
OC[C@H]1CC[C@@H]1Cc1ccco1	0
OC[C@H]1CC[C@H]1Cc1ccco1	9

**C13H17NO (±3 kJ/mol)**

isomer	enthalpy above the lowest of these (kJ/mol)
CCC/C=C/c1cccc(NC(C)=O)c1	0
C=Cc1cccc(C(=O)NCC(C)C)c1	5

**C7H9F3O4 (±1 kJ/mol)**

isomer	enthalpy above the lowest of these (kJ/mol)
O=C(/C=C/[C@H](O)CCO)OC(F)(F)F	0
O=C(/C=C\[C@H](O)CCO)OC(F)(F)F	3

**C5H9ClO2 (±0.8 kJ/mol)**

isomer	enthalpy above the lowest of these (kJ/mol)
CO/C=C\[C@H](O)CCl	5
CO/C=C/[C@H](O)CCl	0